## Electron affinities of radicals (calculated, gas phase, 298.15 K, machine-learned potential, ±0.6 kcal/mol)

{"radical": "C=C(C)CNC(=O)[C](N)c1cccs1", "anion": "C=C(C)CNC(=O)[C-](N)c1cccs1", "electron_affinity_kcal_per_mol": 31.3}
{"radical": "C=C(C)CNC(=O)C([NH])c1cccs1", "anion": "C=C(C)CNC(=O)C([NH-])c1cccs1", "electron_affinity_kcal_per_mol": 46.8}
{"radical": "CC(=O)OOC(=O)[CH]c1ccncc1", "anion": "CC(=O)OOC(=O)[CH-]c1ccncc1", "electron_affinity_kcal_per_mol": 67.1}
{"radical": "C=C(C)C[N]C(=O)C(N)c1cccs1", "anion": "C=C(C)C[N-]C(=O)C(N)c1cccs1", "electron_affinity_kcal_per_mol": 72.2}